Computed esterification with methanol with CO by substituent (isolated molecules, 298.15 K, machine-learned potential, ±2 kJ/mol):

substituent     molecule                    product                          reaction enthalpy (kJ/mol)
chloro          O=C(O)C(Cl)NC(F)F           COC(=O)C(Cl)NC(F)F + O           -25
benzyl          O=C(O)C(Cc1ccccc1)NC(F)F    COC(=O)C(Cc1ccccc1)NC(F)F + O    -23
phenyl          O=C(O)C(NC(F)F)c1ccccc1     COC(=O)C(NC(F)F)c1ccccc1 + O     -23
vinyl           C=CC(NC(F)F)C(=O)O          C=CC(NC(F)F)C(=O)OC + O          -22
silyl           O=C(O)C([SiH3])NC(F)F       COC(=O)C([SiH3])NC(F)F + O       -22
trimethylsilyl  C[Si](C)(C)C(NC(F)F)C(=O)O  COC(=O)C(NC(F)F)[Si](C)(C)C + O  -22
H               O=C(O)CNC(F)F               COC(=O)CNC(F)F + O               -22
2-oxopropyl     CC(=O)CC(NC(F)F)C(=O)O      COC(=O)C(CC(C)=O)NC(F)F + O      -20